# Proton affinities (calculated, gas phase, 298.15 K, machine-learned potential, ±0.5 kcal/mol)

## CC(N)c1ccccc1

ion formed	atom	proton affinity (kcal/mol)
CC([NH3+])c1ccccc1	N	222.1

## CSCc1ccccc1

ion formed	atom	proton affinity (kcal/mol)
C[SH+]Cc1ccccc1	S	204.4